## Bond dissociation enthalpies, calculated (isolated molecules, 298.15 K, ±2 kJ/mol)

### COC(=O)c1ccc(C2CC2)[nH]1

bond: radicals formed; bond dissociation enthalpy (kJ/mol)
C-O: methyl radical, [CH3] + [O]C(=O)c1ccc(C2CC2)[nH]1; 371.6
C-O: methoxy radical, C[O] + O=[C]c1ccc(C2CC2)[nH]1; 419.9
C-C: CO[C]=O + [c]1ccc(C2CC2)[nH]1; 496.5
C-C: COC(=O)c1cc[c][nH]1 + [CH]1CC1; 503.7
C-H: [CH2]OC(=O)c1ccc(C2CC2)[nH]1 + hydrogen atom, [H]; 413.9
C-H: COC(=O)c1[c]cc(C2CC2)[nH]1 + hydrogen atom, [H]; 501.8
C-H: COC(=O)c1c[c]c(C2CC2)[nH]1 + hydrogen atom, [H]; 499.6
C-H: COC(=O)c1ccc([C]2CC2)[nH]1 + hydrogen atom, [H]; 400.4
C-H: COC(=O)c1ccc(C2[CH]C2)[nH]1 + hydrogen atom, [H]; 453.8
N-H: COC(=O)C1=CC=C(C2CC2)[N]1 + hydrogen atom, [H]; 390.3

### COC(=O)c1ccc(F)[nH]1

C-O: methyl radical, [CH3] + [O]C(=O)c1ccc(F)[nH]1; 374.8
C-O: methoxy radical, C[O] + O=[C]c1ccc(F)[nH]1; 420.5
C-C: CO[C]=O + Fc1cc[c][nH]1; 499.0
C-F: COC(=O)c1cc[c][nH]1 + fluorine atom, [F]; 540.7
C-H: [CH2]OC(=O)c1ccc(F)[nH]1 + hydrogen atom, [H]; 414.9
C-H: COC(=O)c1[c]cc(F)[nH]1 + hydrogen atom, [H]; 503.2
C-H: COC(=O)c1c[c]c(F)[nH]1 + hydrogen atom, [H]; 507.8
N-H: COC(=O)C1=CC=C(F)[N]1 + hydrogen atom, [H]; 382.9

### COC(=O)c1ccc(OC(C)=O)[nH]1

C-O: methyl radical, [CH3] + CC(=O)Oc1ccc(C([O])=O)[nH]1; 370.9
C-O: methoxy radical, C[O] + CC(=O)Oc1ccc([C]=O)[nH]1; 418.3
C-C: CO[C]=O + CC(=O)Oc1cc[c][nH]1; 496.0
C-O: COC(=O)c1cc[c][nH]1 + CC([O])=O; 443.0
C-O: COC(=O)c1ccc([O])[nH]1 + acetyl radical, C[C]=O; 251.1
C-C: COC(=O)c1ccc(O[C]=O)[nH]1 + methyl radical, [CH3]; 400.2
C-H: [CH2]OC(=O)c1ccc(OC(C)=O)[nH]1 + hydrogen atom, [H]; 413.9
C-H: COC(=O)c1[c]cc(OC(C)=O)[nH]1 + hydrogen atom, [H]; 503.4
C-H: COC(=O)c1c[c]c(OC(C)=O)[nH]1 + hydrogen atom, [H]; 505.8
C-H: [CH2]C(=O)Oc1ccc(C(=O)OC)[nH]1 + hydrogen atom, [H]; 410.0
N-H: COC(=O)C1=CC=C(OC(C)=O)[N]1 + hydrogen atom, [H]; 391.1

### COC(=O)c1ccc(S)[nH]1

C-O: methyl radical, [CH3] + [O]C(=O)c1ccc(S)[nH]1; 374.7
C-O: methoxy radical, C[O] + O=[C]c1ccc(S)[nH]1; 422.2
C-C: CO[C]=O + Sc1cc[c][nH]1; 491.1
C-S: COC(=O)c1cc[c][nH]1 + sulfanyl radical, [SH]; 397.1
C-H: [CH2]OC(=O)c1ccc(S)[nH]1 + hydrogen atom, [H]; 415.0
C-H: COC(=O)c1[c]cc(S)[nH]1 + hydrogen atom, [H]; 502.1
C-H: COC(=O)c1c[c]c(S)[nH]1 + hydrogen atom, [H]; 502.6
S-H: COC(=O)c1ccc([S])[nH]1 + hydrogen atom, [H]; 304.8
N-H: COC(=O)C1=CC=C(S)[N]1 + hydrogen atom, [H]; 383.5

### COC(=O)c1ccc(SC)[nH]1

C-O: methyl radical, [CH3] + CSc1ccc(C([O])=O)[nH]1; 373.9
C-O: methoxy radical, C[O] + CSc1ccc([C]=O)[nH]1; 421.8
C-C: CO[C]=O + CSc1cc[c][nH]1; 490.9
C-S: COC(=O)c1cc[c][nH]1 + C[S]; 391.6
C-S: COC(=O)c1ccc([S])[nH]1 + methyl radical, [CH3]; 250.1
C-H: [CH2]OC(=O)c1ccc(SC)[nH]1 + hydrogen atom, [H]; 414.8
C-H: COC(=O)c1[c]cc(SC)[nH]1 + hydrogen atom, [H]; 501.4
C-H: COC(=O)c1c[c]c(SC)[nH]1 + hydrogen atom, [H]; 501.8
C-H: [CH2]Sc1ccc(C(=O)OC)[nH]1 + hydrogen atom, [H]; 399.1
N-H: COC(=O)C1=CC=C(SC)[N]1 + hydrogen atom, [H]; 382.5

### COc1ccc(-c2ccccc2)[nH]1

C-O: methyl radical, [CH3] + [O]c1ccc(-c2ccccc2)[nH]1; 182.1
C-O: methoxy radical, C[O] + [c]1ccc(-c2ccccc2)[nH]1; 449.4
C-C: COc1cc[c][nH]1 + phenyl radical, [c]1ccccc1; 531.4
C-H: [CH2]Oc1ccc(-c2ccccc2)[nH]1 + hydrogen atom, [H]; 412.0
C-H: COc1[c]cc(-c2ccccc2)[nH]1 + hydrogen atom, [H]; 502.8
C-H: COc1c[c]c(-c2ccccc2)[nH]1 + hydrogen atom, [H]; 497.5
C-H: COc1ccc(-c2[c]cccc2)[nH]1 + hydrogen atom, [H]; 466.2
C-H: COc1ccc(-c2c[c]ccc2)[nH]1 + hydrogen atom, [H]; 470.5
C-H: COc1ccc(-c2cc[c]cc2)[nH]1 + hydrogen atom, [H]; 473.2
N-H: COC1=CC=C(c2ccccc2)[N]1 + hydrogen atom, [H]; 315.7

### COc1ccc(C(=O)O)[nH]1

C-O: methyl radical, [CH3] + [O]c1ccc(C(=O)O)[nH]1; 209.3
C-O: methoxy radical, C[O] + O=C(O)c1cc[c][nH]1; 453.2
C-C: COc1cc[c][nH]1 + O=[C]O; 499.1
C-O: COc1ccc([C]=O)[nH]1 + hydroxyl radical, [OH]; 456.7
C-H: [CH2]Oc1ccc(C(=O)O)[nH]1 + hydrogen atom, [H]; 414.0
C-H: COc1[c]cc(C(=O)O)[nH]1 + hydrogen atom, [H]; 502.8
C-H: COc1c[c]c(C(=O)O)[nH]1 + hydrogen atom, [H]; 502.3
O-H: COc1ccc(C([O])=O)[nH]1 + hydrogen atom, [H]; 456.3
N-H: COC1=CC=C(C(=O)O)[N]1 + hydrogen atom, [H]; 362.3

### COc1ccc(C(C)=O)[nH]1

C-O: methyl radical, [CH3] + CC(=O)c1ccc([O])[nH]1; 207.1
C-O: methoxy radical, C[O] + CC(=O)c1cc[c][nH]1; 452.4
C-C: COc1cc[c][nH]1 + acetyl radical, C[C]=O; 470.4
C-C: COc1ccc([C]=O)[nH]1 + methyl radical, [CH3]; 362.8
C-H: [CH2]Oc1ccc(C(C)=O)[nH]1 + hydrogen atom, [H]; 413.7
C-H: COc1[c]cc(C(C)=O)[nH]1 + hydrogen atom, [H]; 501.7
C-H: COc1c[c]c(C(C)=O)[nH]1 + hydrogen atom, [H]; 497.9
C-H: [CH2]C(=O)c1ccc(OC)[nH]1 + hydrogen atom, [H]; 402.6
N-H: COC1=CC=C(C(C)=O)[N]1 + hydrogen atom, [H]; 354.3